Electron affinities of radicals, computed (isolated molecules, 298.15 K, ±0.02 eV):

| radical | anion | electron affinity (eV) |
| --- | --- | --- |
| CN(C)C1CC(C[O])CO1 | CN(C)C1CC(C[O-])CO1 | 2.240 |